**Bond strengths, calculated (gas phase, 298.15 K, ±0.5 kcal/mol)**

CC(C#N)CCS(C)(=O)=O

bond	radicals formed	bond dissociation enthalpy (kcal/mol)
C-C	[CH3] (methyl radical) + CS(=O)(=O)CC[CH]C#N	83.1
C-C	C[CH]CCS(C)(=O)=O + [C]#N	120.2
C-C	C[CH]C#N + [CH2]CS(C)(=O)=O	80.9
C-C	[CH2]C(C)C#N + [CH2]S(C)(=O)=O	94.6
C-S	[CH2]CC(C)C#N + C[S](=O)=O	72.5
C-S	CC(C#N)CC[S](=O)=O + [CH3] (methyl radical)	72.7
C-H	[CH2]C(C#N)CCS(C)(=O)=O + [H] (hydrogen atom)	103.2
C-H	C[C](C#N)CCS(C)(=O)=O + [H] (hydrogen atom)	90.6
C-H	CC(C#N)[CH]CS(C)(=O)=O + [H] (hydrogen atom)	99.4
C-H	CC(C#N)C[CH]S(C)(=O)=O + [H] (hydrogen atom)	100.5
C-H	[CH2]S(=O)(=O)CCC(C)C#N + [H] (hydrogen atom)	104.8

CC(C)C(C)CCBr

bond	radicals formed	bond dissociation enthalpy (kcal/mol)
C-C	[CH3] (methyl radical) + C[CH]C(C)CCBr	87.2
C-C	C[CH]C (isopropyl radical) + C[CH]CCBr	84.9
C-C	CC(C)[CH]CCBr + [CH3] (methyl radical)	87.2
C-C	C[CH]C(C)C + [CH2]CBr	84.7
C-C	[CH2]C(C)C(C)C + [CH2]Br	89.5
C-Br	[CH2]CC(C)C(C)C + [Br] (bromine atom)	71.6
C-H	[CH2]C(C)C(C)CCBr + [H] (hydrogen atom)	101.2
C-H	C[C](C)C(C)CCBr + [H] (hydrogen atom)	95.6
C-H	C[C](CCBr)C(C)C + [H] (hydrogen atom)	96.6
C-H	[CH2]C(CCBr)C(C)C + [H] (hydrogen atom)	100.9
C-H	CC(C)C(C)[CH]CBr + [H] (hydrogen atom)	95.3
C-H	CC(C)C(C)C[CH]Br + [H] (hydrogen atom)	98.2

CC(C)C(C)CCC#N

bond	radicals formed	bond dissociation enthalpy (kcal/mol)
C-C	[CH3] (methyl radical) + C[CH]C(C)CCC#N	86.8
C-C	C[CH]C (isopropyl radical) + C[CH]CCC#N	84.9
C-C	CC(C)[CH]CCC#N + [CH3] (methyl radical)	87.8
C-C	C[CH]C(C)C + [CH2]CC#N	88.2
C-C	[CH2]C(C)C(C)C + [CH2]C#N	83.1
C-C	[CH2]CC(C)C(C)C + [C]#N	121.6
C-H	[CH2]C(C)C(C)CCC#N + [H] (hydrogen atom)	101.4
C-H	C[C](C)C(C)CCC#N + [H] (hydrogen atom)	95.4
C-H	C[C](CCC#N)C(C)C + [H] (hydrogen atom)	96.7
C-H	[CH2]C(CCC#N)C(C)C + [H] (hydrogen atom)	100.8
C-H	CC(C)C(C)[CH]CC#N + [H] (hydrogen atom)	99.6
C-H	CC(C)C(C)C[CH]C#N + [H] (hydrogen atom)	92.7